Calculated deprotonation enthalpies (isolated molecules, 298.15 K, ±1.9 kJ/mol)

CC(C)CC(O)CF:

{"ion_formed": "CC(C)CC([O-])CF", "atom": "O", "deprotonation_enthalpy_kj_per_mol": 1536}

CC(C)CC(O)CN:

{"ion_formed": "CC(C)CC([O-])CN", "atom": "O", "deprotonation_enthalpy_kj_per_mol": 1556}
{"ion_formed": "CC(C)CC(O)C[NH-]", "atom": "N", "deprotonation_enthalpy_kj_per_mol": 1598}

CC(C)CC(O)CS:

{"ion_formed": "CC(C)CC(O)C[S-]", "atom": "S", "deprotonation_enthalpy_kj_per_mol": 1440}

CC(C)CC(O)CS(C)(=O)=O:

{"ion_formed": "CC(C)CC([O-])CS(C)(=O)=O", "atom": "O", "deprotonation_enthalpy_kj_per_mol": 1483}
{"ion_formed": "[CH2-]S(=O)(=O)CC(O)CC(C)C", "atom": "C", "deprotonation_enthalpy_kj_per_mol": 1502}
{"ion_formed": "CC(C)CC(O)[CH-]S(C)(=O)=O", "atom": "C", "deprotonation_enthalpy_kj_per_mol": 1506}

CC(C)CC(O)Cc1ccccc1:

{"ion_formed": "CC(C)CC([O-])Cc1ccccc1", "atom": "O", "deprotonation_enthalpy_kj_per_mol": 1538}

CC(O)CC(=O)N=[N+]=[N-]:

{"ion_formed": "CC(O)[CH-]C(=O)N=[N+]=[N-]", "atom": "C", "deprotonation_enthalpy_kj_per_mol": 1462}
{"ion_formed": "CC([O-])CC(=O)N=[N+]=[N-]", "atom": "O", "deprotonation_enthalpy_kj_per_mol": 1530}

CC(O)CC(=O)OO:

{"ion_formed": "CC(O)CC(=O)O[O-]", "atom": "O", "deprotonation_enthalpy_kj_per_mol": 1475}
{"ion_formed": "CC(O)[CH-]C(=O)OO", "atom": "C", "deprotonation_enthalpy_kj_per_mol": 1475}

CC(O)CC=[N+]=[N-]:

{"ion_formed": "CC([O-])CC=[N+]=[N-]", "atom": "O", "deprotonation_enthalpy_kj_per_mol": 1534}